Calculated effects of one substituent (isolated molecules, 298.15 K, ±0.03 eV)

Bond dissociation enthalpy:

substituent	molecule	product	bond dissociation enthalpy (eV)
acetyl	CC(=O)c1cccc(C(=O)OCF)c1	CC(=O)c1c[c]ccc1 + O=[C]OCF	4.670
tert-butyl	CC(C)(C)c1cccc(C(=O)OCF)c1	CC(C)(C)c1c[c]ccc1 + O=[C]OCF	4.684
methoxycarbonyl	COC(=O)c1cccc(C(=O)OCF)c1	COC(=O)c1c[c]ccc1 + O=[C]OCF	4.667
amino	Nc1cccc(C(=O)OCF)c1	Nc1c[c]ccc1 + O=[C]OCF	4.682
acetoxy	CC(=O)Oc1cccc(C(=O)OCF)c1	CC(=O)Oc1c[c]ccc1 + O=[C]OCF	4.671

substituent	molecule	product	bond dissociation enthalpy (eV)
4-aminophenyl	Nc1ccc(C[SiH2]c2ccco2)cc1	Nc1ccc(C[SiH]c2ccco2)cc1 + [H]	3.953
H	C[SiH2]c1ccco1	C[SiH]c1ccco1 + [H]	3.975
methoxycarbonyl	COC(=O)C[SiH2]c1ccco1	COC(=O)C[SiH]c1ccco1 + [H]	3.958
carbamoyl	NC(=O)C[SiH2]c1ccco1	NC(=O)C[SiH]c1ccco1 + [H]	3.952
nitro	O=[N+]([O-])C[SiH2]c1ccco1	O=[N+]([O-])C[SiH]c1ccco1 + [H]	3.972

Deprotonation enthalpy:

substituent	molecule	product	deprotonation enthalpy (eV)
vinyl	C=Cc1cc2cccc(C=C)c2[nH]1	C=Cc1cc2cccc(C=C)c2[n-]1	14.871
acetoxy	C=Cc1cc2cccc(OC(C)=O)c2[nH]1	C=Cc1cc2cccc(OC(C)=O)c2[n-]1	14.690
hydroxymethyl	C=Cc1cc2cccc(CO)c2[nH]1	C=Cc1cc2cccc(CO)c2[n-]1	14.738
benzyl	C=Cc1cc2cccc(Cc3ccccc3)c2[nH]1	C=Cc1cc2cccc(Cc3ccccc3)c2[n-]1	14.924
ethynyl	C#Cc1cccc2cc(C=C)[nH]c12	C#Cc1cccc2cc(C=C)[n-]c12	14.945